Calculated positions (Å) and forces (eV/Å, ±0.009), one bond to hydrogen stretched or pressed. Atoms in the order of the SMILES, hydrogens last

molecule	bond	relaxed length (Å)	length (Å)	force on H, away from its neighbour (eV/Å)	energy above the relaxed shape (eV)
CN(C)CC(=C=O)[C@H]1CO1	C8–H19	1.085	0.997	3.815	0.152
COc1ccc(/C=C\[C@H]2C[C@H]2[SiH3])cc1	C11–H25	1.084	1.410	-4.495	0.996

## CN(C)CC(=C=O)[C@H]1CO1

Positions:
C1 -0.884 0.699 -2.102
N2 -0.425 0.668 -0.724
C3 0.077 1.974 -0.337
C4 0.606 -0.355 -0.582
C5 0.976 -0.631 0.851
C6 2.144 -0.229 1.307
O7 3.170 0.145 1.709
C8 0.102 -1.435 1.737
C9 -1.334 -1.556 1.495
O10 -0.441 -2.633 1.166
H11 -1.283 -0.275 -2.381
H12 -0.075 0.956 -2.805
H13 -1.673 1.441 -2.206
H14 -0.715 2.712 -0.447
H15 0.933 2.287 -0.956
H16 0.392 1.958 0.704
H17 0.219 -1.284 -1.005
H18 1.509 -0.088 -1.154
H19 0.429 -1.549 2.672
H20 -1.757 -1.034 0.648
H21 -1.998 -1.757 2.327

Forces:
C1 0.009 -0.005 -0.008
N2 0.014 -0.014 0.011
C3 -0.002 -0.003 -0.015
C4 0.016 0.025 -0.034
C5 -0.012 0.022 -0.054
C6 -0.028 -0.007 -0.010
O7 0.032 0.012 0.010
C8 -1.199 0.489 -3.442
C9 0.003 -0.027 -0.040
O10 -0.056 -0.034 -0.021
H11 0.001 0.009 0.006
H12 -0.005 -0.004 0.002
H13 -0.004 0.002 -0.003
H14 0.003 0.002 0.005
H15 -0.005 0.001 0.002
H16 0.003 -0.002 0.008
H17 -0.006 -0.004 0.006
H18 -0.014 -0.003 0.006
H19 1.241 -0.458 3.578
H20 0.000 0.002 -0.007
H21 0.010 -0.002 -0.001

## COc1ccc(/C=C\[C@H]2C[C@H]2[SiH3])cc1

Positions:
C1 -4.877 0.154 -0.706
O2 -4.236 -1.107 -0.703
C3 -2.880 -1.109 -0.605
C4 -2.270 -2.364 -0.631
C5 -0.895 -2.466 -0.538
C6 -0.084 -1.330 -0.398
C7 1.372 -1.489 -0.306
C8 2.230 -0.728 0.391
C9 1.874 0.395 1.284
C10 2.931 1.029 2.130
C11 2.348 1.817 0.978
Si12 3.352 2.193 -0.532
C13 -0.712 -0.085 -0.393
C14 -2.097 0.035 -0.495
H15 -5.938 -0.050 -0.790
H16 -4.683 0.696 0.221
H17 -4.553 0.759 -1.555
H18 -2.893 -3.241 -0.729
H19 -0.433 -3.444 -0.566
H20 1.784 -2.332 -0.850
H21 3.284 -0.975 0.330
H22 0.883 0.338 1.714
H23 2.668 1.332 3.132
H24 3.939 0.653 2.019
H25 1.426 2.813 1.359
H26 3.965 3.532 -0.408
H27 2.512 2.177 -1.748
H28 4.429 1.194 -0.678
H29 -0.113 0.813 -0.340
H30 -2.542 1.019 -0.497

Forces:
C1 0.037 0.010 -0.003
O2 -0.007 -0.005 -0.010
C3 -0.035 0.006 0.002
C4 0.046 -0.026 0.007
C5 -0.033 0.019 -0.002
C6 -0.015 0.005 -0.001
C7 -0.011 -0.020 -0.017
C8 0.027 0.039 -0.018
C9 -0.148 0.101 0.012
C10 -0.134 0.162 0.083
C11 -2.604 2.688 1.135
Si12 -0.145 0.230 -0.004
C13 -0.014 -0.003 -0.010
C14 0.031 0.047 0.008
H15 -0.011 -0.005 -0.002
H16 -0.004 0.001 -0.011
H17 -0.009 -0.011 0.023
H18 -0.002 -0.001 -0.002
H19 0.006 -0.013 0.000
H20 -0.007 0.004 0.013
H21 0.005 -0.002 -0.004
H22 0.006 -0.016 0.018
H23 0.010 -0.029 0.003
H24 0.040 0.034 -0.022
H25 2.958 -3.145 -1.253
H26 0.004 -0.021 0.002
H27 0.006 -0.015 0.016
H28 -0.008 -0.024 0.034
H29 0.002 0.016 0.007
H30 0.013 -0.027 -0.001